**Conformers (computed, gas phase, atoms numbered as in the SMILES, hydrogens last, from a machine-learned potential, ±0.4 kJ/mol)**

N#C[C@@H]1C=C1C(N)=O:

conformer	shape	ΔE (kJ/mol)
1	C4-C5-C6-N7 -165°; C5-C6-N7-H11 10°	0.00
2	C4-C5-C6-N7 -27°; C5-C6-N7-H11 -13°	5.67

CC(=O)Nc1ccccc1C(N)=O:

conformer	shape	ΔE (kJ/mol)
1	C1-C2-N4-C5 177°; C2-N4-C5-C6 10°; C9-C10-C11-N12 -21°; C10-C11-N12-H22 -174°; hydrogen bond N4-H···O13 1.82 Å	0.00
2	C1-C2-N4-C5 1°; C2-N4-C5-C6 40°; C9-C10-C11-N12 -31°; C10-C11-N12-H22 -175°; hydrogen bond N4-H···O13 1.96 Å	23.23
3	C1-C2-N4-C5 180°; C2-N4-C5-C6 -6°; C9-C10-C11-N12 144°; C10-C11-N12-H22 -30°	23.37
4	C1-C2-N4-C5 -173°; C2-N4-C5-C6 -133°; C9-C10-C11-N12 49°; C10-C11-N12-H22 31°	24.35

C=C[C@@H](OC/C=C/CC#N)c1ccc(C#N)cc1:

conformer	shape	ΔE (kJ/mol)
1	C1-C2-C3-O4 120°; C2-C3-O4-C5 -77°; C3-O4-C5-C6 -81°; O4-C5-C6-C7 -8°; C6-C7-C8-C9 -1°	0.00
2	C1-C2-C3-O4 2°; C2-C3-O4-C5 -149°; C3-O4-C5-C6 -63°; O4-C5-C6-C7 123°; C6-C7-C8-C9 118°	0.39
3	C1-C2-C3-O4 2°; C2-C3-O4-C5 -161°; C3-O4-C5-C6 82°; O4-C5-C6-C7 7°; C6-C7-C8-C9 0°	0.95
4	C1-C2-C3-O4 -5°; C2-C3-O4-C5 -89°; C3-O4-C5-C6 -83°; O4-C5-C6-C7 -6°; C6-C7-C8-C9 -1°	3.82
5	C1-C2-C3-O4 -1°; C2-C3-O4-C5 -170°; C3-O4-C5-C6 179°; O4-C5-C6-C7 120°; C6-C7-C8-C9 123°	6.41

C=C[C@@H](OC/C=C\CC#N)c1ccc(C#N)cc1:

conformer	shape	ΔE (kJ/mol)
1	C1-C2-C3-O4 -2°; C2-C3-O4-C5 -179°; C3-O4-C5-C6 62°; O4-C5-C6-C7 -127°; C6-C7-C8-C9 129°	0.00
2	C1-C2-C3-O4 128°; C2-C3-O4-C5 -69°; C3-O4-C5-C6 -73°; O4-C5-C6-C7 120°; C6-C7-C8-C9 -122°	2.72
3	C1-C2-C3-O4 123°; C2-C3-O4-C5 -172°; C3-O4-C5-C6 -175°; O4-C5-C6-C7 1°; C6-C7-C8-C9 76°	4.16
4	C1-C2-C3-O4 -8°; C2-C3-O4-C5 -170°; C3-O4-C5-C6 -174°; O4-C5-C6-C7 1°; C6-C7-C8-C9 78°	6.22
5	C1-C2-C3-O4 -12°; C2-C3-O4-C5 -77°; C3-O4-C5-C6 -78°; O4-C5-C6-C7 -18°; C6-C7-C8-C9 121°	8.18

CNc1ncsc1C(=O)N[C@@](C=O)([C@@H]1CC[C@@H](C=O)C1)[C@@H](O)Br:

conformer	shape	ΔE (kJ/mol)
1	C1-N2-C3-N4 1°; S6-C7-C8-O9 177°; C7-C8-N10-C11 -177°; C8-N10-C11-C12 159°; N10-C11-C12-O13 8°; hydrogen bond N2-H···O9 2.02 Å; hydrogen bond N10-H···O13 2.04 Å; hydrogen bond O22-H···O9 1.67 Å	0.00
2	C1-N2-C3-N4 12°; S6-C7-C8-O9 178°; C7-C8-N10-C11 179°; C8-N10-C11-C12 163°; N10-C11-C12-O13 15°; hydrogen bond N2-H···O9 2.01 Å; hydrogen bond N10-H···O13 2.05 Å; hydrogen bond O22-H···O9 1.65 Å	5.67
3	C1-N2-C3-N4 9°; S6-C7-C8-O9 176°; C7-C8-N10-C11 179°; C8-N10-C11-C12 159°; N10-C11-C12-O13 11°; hydrogen bond N2-H···O9 2.02 Å; hydrogen bond N10-H···O13 2.05 Å; hydrogen bond O22-H···O9 1.66 Å	12.74
4	C1-N2-C3-N4 99°; S6-C7-C8-O9 -7°; C7-C8-N10-C11 179°; C8-N10-C11-C12 176°; N10-C11-C12-O13 15°; hydrogen bond O22-H···O9 1.70 Å	20.73
5	C1-N2-C3-N4 -103°; S6-C7-C8-O9 13°; C7-C8-N10-C11 179°; C8-N10-C11-C12 162°; N10-C11-C12-O13 17°; hydrogen bond O22-H···O9 1.64 Å	21.23

CNc1ncsc1C(=O)N[C@@](C=O)([C@@H]1CC[C@@H](C=O)C1)[C@H](O)Br:

conformer	shape	ΔE (kJ/mol)
1	C1-N2-C3-N4 -3°; S6-C7-C8-O9 179°; C7-C8-N10-C11 -172°; C8-N10-C11-C12 158°; N10-C11-C12-O13 10°; hydrogen bond N2-H···O9 2.01 Å; hydrogen bond N10-H···O13 2.07 Å	0.00
2	C1-N2-C3-N4 -2°; S6-C7-C8-O9 -176°; C7-C8-N10-C11 -168°; C8-N10-C11-C12 54°; N10-C11-C12-O13 26°; hydrogen bond N2-H···O9 2.02 Å; hydrogen bond O22-H···O9 1.67 Å	1.64
3	C1-N2-C3-N4 -8°; S6-C7-C8-O9 21°; C7-C8-N10-C11 -171°; C8-N10-C11-C12 60°; N10-C11-C12-O13 26°; hydrogen bond O22-H···O9 1.68 Å	7.00
4	C1-N2-C3-N4 8°; S6-C7-C8-O9 -178°; C7-C8-N10-C11 -179°; C8-N10-C11-C12 171°; N10-C11-C12-O13 17°; hydrogen bond N2-H···O9 2.01 Å; hydrogen bond N10-H···O13 2.09 Å	10.69
5	C1-N2-C3-N4 5°; S6-C7-C8-O9 178°; C7-C8-N10-C11 -170°; C8-N10-C11-C12 158°; N10-C11-C12-O13 -176°; hydrogen bond N2-H···O9 2.01 Å; hydrogen bond O22-H···O13 1.98 Å	10.87